Computed deprotonation enthalpies (gas phase, 298.15 K, ±0.02 eV):

COCC(CS(C)(=O)=O)(OC)OC

ion formed: atom | deprotonation enthalpy (eV)
COCC([CH-]S(C)(=O)=O)(OC)OC: C | 15.572
[CH2-]S(=O)(=O)CC(COC)(OC)OC: C | 15.813

COCC(OC)(OC)C(=O)O

COCC(OC)(OC)C(=O)[O-]: O | 14.700